## Computed conformers of COC(=O)CCC(=O)OC(F)(F)F (isolated molecules, atoms numbered as in the SMILES, hydrogens last, machine-learned potential, ±0.4 kJ/mol)

| conformer | shape | energy above the lowest (kJ/mol) |
| --- | --- | --- |
| 1 | C1-O2-C3-O4 1°; O2-C3-C5-C6 172°; C3-C5-C6-C7 -67°; C5-C6-C7-O8 -14°; C6-C7-O9-C10 177° | 0.00 |
| 2 | C1-O2-C3-O4 0°; O2-C3-C5-C6 -166°; C3-C5-C6-C7 66°; C5-C6-C7-O8 12°; C6-C7-O9-C10 -178° | 0.08 |
| 3 | C1-O2-C3-O4 0°; O2-C3-C5-C6 179°; C3-C5-C6-C7 180°; C5-C6-C7-O8 1°; C6-C7-O9-C10 -180° | 3.76 |
| 4 | C1-O2-C3-O4 1°; O2-C3-C5-C6 -174°; C3-C5-C6-C7 -179°; C5-C6-C7-O8 -110°; C6-C7-O9-C10 -178° | 8.41 |